# Tautomers, calculated (gas phase, 298.15 K, ±0.4 kcal/mol)

tautomer A	tautomer B	ΔH (A to B) (kcal/mol)	ΔG (A to B) (kcal/mol)	B at equilibrium (%)
C#CC1CN1C=C(O)O	C#CC1CN1CC(=O)O	-20.8	-20.2	>99
C=CCC(C=C)=CO	C=CCC(C=C)C=O	-2.3	-3.2	>99
[O-][N+](O)=CC(F)Br	O=[N+]([O-])CC(F)Br	-12.1	-12.0	>99
CC(C)CC#CC=CO	CC(C)CC#CCC=O	-1.2	-1.9	96
CC(CCl)=C(N)O	CC(CCl)C(N)=O	-21.6	-21.2	>99
CC(CCl)C(=N)O	CC(CCl)C(N)=O	-12.3	-12.5	>99
C=C(O)C1NCCC1N	CC(=O)C1NCCC1N	-9.5	-10.2	>99
CC(O)=C1NCCC1N	CC(=O)C1NCCC1N	-6.6	-7.0	>99
CCC(C(=O)O)=C(O)O	CCC(C(=O)O)C(=O)O	-6.8	-7.2	>99
CCCN(C)C(O)=CF	CCCN(C)C(=O)CF	-23.4	-23.9	>99